Distorted molecules: calculated positions (Å) and forces (eV/Å, ±0.009); atoms in the order of the SMILES, hydrogens last

**C[S@@](=O)[C@H]1O[C@@H]1F**

Energy above the relaxed shape: 0.129 eV

atom	x (Å)	y (Å)	z (Å)	Fx (eV/Å)	Fy (eV/Å)	Fz (eV/Å)
C1	0.453	1.193	-1.374	-0.085	1.056	0.157
S2	0.409	1.058	0.425	0.271	0.619	-0.008
O3	-0.576	2.056	0.915	0.188	-0.370	-0.143
C4	-0.428	-0.509	0.414	-1.884	-0.144	-1.420
O5	0.319	-1.642	-0.137	-0.411	0.392	0.834
C6	-0.033	-1.607	1.228	0.987	-0.819	0.939
F7	-0.915	-2.539	1.665	0.202	0.481	-0.497
H8	-0.596	1.276	-1.725	0.727	-0.259	0.045
H9	1.050	0.391	-1.788	-0.234	-0.363	-0.124
H10	0.996	2.136	-1.577	-0.434	-0.391	0.122
H11	-1.488	-0.435	0.054	0.982	-0.052	0.418
H12	0.799	-1.512	1.936	-0.308	-0.152	-0.324

Bond to hydrogen, length, relaxed length, force on H away from its neighbour:
C1–H8 1.109 1.089 -0.721
C1–H9 1.082 1.089 0.187
C1–H10 1.107 1.086 -0.568
C4–H11 1.122 1.085 -1.065
C6–H12 1.097 1.082 -0.456

**CS(=O)(=O)[C@@H](O)/C=C\[C@H]1CO1**

Energy above the relaxed shape: 0.322 eV

atom	x (Å)	y (Å)	z (Å)	Fx (eV/Å)	Fy (eV/Å)	Fz (eV/Å)
C1	-1.098	1.786	-1.925	2.200	2.098	0.911
S2	0.155	0.583	-1.566	-3.008	-0.938	-0.835
O3	1.234	1.151	-0.860	1.139	0.600	0.589
O4	0.316	-0.126	-2.803	0.763	-0.401	-0.292
C5	-0.822	-0.566	-0.503	2.052	-1.069	-0.052
O6	-1.845	-1.116	-1.263	-0.411	0.328	0.416
C7	0.169	-1.617	0.032	-0.970	1.331	-0.936
C8	0.798	-1.612	1.190	0.063	0.023	1.745
C9	0.625	-0.649	2.337	0.661	0.408	-0.885
C10	1.322	0.660	2.304	-1.354	-0.698	0.391
O11	-0.131	0.554	2.162	0.702	-0.279	-0.104
H12	-1.259	2.353	-1.001	-0.097	-0.090	-0.198
H13	-1.989	1.377	-2.274	-1.228	-0.980	-0.611
H14	-0.639	2.478	-2.664	-0.351	-0.518	0.367
H15	-1.180	0.013	0.304	-0.770	0.626	0.668
H16	-1.462	-1.539	-2.029	0.270	-0.129	-0.342
H17	0.412	-2.336	-0.705	0.256	-0.847	-0.496
H18	1.473	-2.440	1.447	-0.201	0.366	-0.287
H19	0.529	-1.102	3.308	-0.196	-0.188	0.223
H20	1.839	0.958	1.430	0.276	0.178	-0.761
H21	1.609	1.110	3.227	0.203	0.180	0.488

Bond to hydrogen, length, relaxed length, force on H away from its neighbour:
C1–H12 1.096 1.087 -0.199
C1–H13 1.041 1.086 1.641
C1–H14 1.112 1.088 -0.711
C5–H15 1.056 1.085 1.115
O6–H16 0.955 0.965 0.440
C7–H17 1.058 1.083 0.980
C8–H18 1.099 1.083 -0.466
C9–H19 1.076 1.086 0.298
C10–H20 1.058 1.081 0.813
C10–H21 1.066 1.082 0.553

**C=C[C@@H](OC(=O)C[N+](=O)[O-])P(C)C**

Energy above the relaxed shape: 5.167 eV

atom	x (Å)	y (Å)	z (Å)	Fx (eV/Å)	Fy (eV/Å)	Fz (eV/Å)
C1	0.144	3.009	-0.130	1.398	-12.359	1.735
C2	0.581	2.016	-1.108	-2.907	8.409	5.121
C3	0.682	0.666	-1.014	4.759	-5.426	1.108
O4	0.572	0.206	0.466	-2.958	2.654	-3.493
C5	1.407	-0.578	0.941	7.314	-2.393	0.528
O6	2.589	-0.904	0.470	-5.330	0.989	1.896
C7	0.965	-0.930	2.382	3.189	-0.632	-0.727
N8	-0.418	-0.549	2.540	-3.199	0.014	4.261
O9	-0.767	0.555	3.259	1.455	-4.293	-3.508
O10	-1.172	-1.547	2.301	0.664	3.095	0.078
P11	-0.385	-0.294	-2.149	-2.230	1.537	0.402
C12	-0.168	-1.939	-1.578	2.597	-3.240	-1.958
C13	-2.043	0.077	-1.229	-1.429	1.811	-11.388
H14	-0.094	3.921	-0.213	-1.099	6.741	-1.527
H15	-0.191	2.541	0.909	0.911	1.136	-2.095
H16	0.701	2.579	-1.942	0.818	0.405	-3.258
H17	1.850	0.348	-1.244	-2.720	0.514	0.355
H18	1.115	-2.057	2.468	-0.610	1.638	0.263
H19	1.672	-0.390	3.075	-1.104	-0.452	-0.638
H20	0.979	-2.082	-1.667	-1.491	-0.028	-0.044
H21	-0.339	-2.237	-0.558	-0.765	0.094	0.334
H22	-0.589	-2.724	-2.374	0.639	1.730	1.934
H23	-1.936	-0.231	-0.354	0.373	-2.385	7.690
H24	-2.804	-0.625	-1.931	1.710	1.963	2.251
H25	-2.272	1.173	-1.425	0.014	-1.522	0.680

Bond to hydrogen, length, relaxed length, force on H away from its neighbour:
C1–H14 0.946 1.079 6.908
C1–H15 1.188 1.081 -2.537
C2–H16 1.013 1.083 3.003
C3–H17 1.232 1.091 -2.777
C7–H18 1.140 1.084 -1.679
C7–H19 1.128 1.084 -1.301
C12–H20 1.159 1.090 -1.468
C12–H21 1.076 1.091 0.412
C12–H22 1.195 1.090 -2.651
C13–H23 0.934 1.090 8.035
C13–H24 1.251 1.088 -3.405
C13–H25 1.137 1.089 -1.588

**CC(=O)CCC[N+](=O)[O-]**

Energy above the relaxed shape: 0.967 eV

atom	x (Å)	y (Å)	z (Å)	Fx (eV/Å)	Fy (eV/Å)	Fz (eV/Å)
C1	-1.845	0.260	-1.738	-5.861	-1.730	4.772
C2	-1.071	0.767	-0.591	1.955	-0.611	-0.309
O3	-1.499	1.334	0.377	-0.618	0.292	0.272
C4	0.452	0.474	-0.730	-1.216	2.424	1.401
C5	1.163	0.732	0.599	-1.019	-1.035	0.177
C6	0.774	-0.307	1.668	-3.047	1.588	-0.400
N7	0.938	-1.647	1.092	4.213	-0.030	2.723
O8	2.088	-2.135	1.166	-0.570	0.788	-0.430
O9	0.007	-2.253	0.727	-3.293	-1.444	-1.664
H10	-1.475	0.447	-2.624	1.968	1.000	-4.404
H11	-2.973	0.613	-1.635	2.346	-0.337	-0.427
H12	-1.981	-0.855	-1.602	0.572	1.010	-0.189
H13	0.780	1.205	-1.458	0.284	0.157	-0.309
H14	0.592	-0.469	-1.149	0.371	-1.706	-0.580
H15	0.869	1.698	1.002	0.278	0.070	-0.170
H16	2.210	0.617	0.476	1.073	0.389	-0.184
H17	-0.364	-0.196	1.918	2.176	-0.308	-0.472
H18	1.352	-0.150	2.559	0.388	-0.516	0.193

Bond to hydrogen, length, relaxed length, force on H away from its neighbour:
C1–H10 0.978 1.090 4.924
C1–H11 1.186 1.085 -2.368
C1–H12 1.131 1.090 -1.087
C4–H13 1.083 1.094 0.400
C4–H14 1.041 1.092 1.828
C5–H15 1.087 1.089 -0.076
C5–H16 1.060 1.089 1.039
C6–H17 1.170 1.084 -2.246
C6–H18 1.074 1.086 0.294

**CC(=O)N[C@@H](Br)CCCCO**

Energy above the relaxed shape: 0.370 eV

atom	x (Å)	y (Å)	z (Å)	Fx (eV/Å)	Fy (eV/Å)	Fz (eV/Å)
C1	2.757	0.099	2.070	1.766	-4.722	-3.515
C2	1.620	-0.524	1.309	0.134	-0.141	-0.071
O3	1.799	-1.420	0.498	-0.059	0.022	-0.009
N4	0.382	-0.017	1.569	0.045	0.029	0.007
C5	-0.798	-0.583	1.019	-0.027	0.008	0.001
Br6	-1.767	-1.597	2.420	0.000	0.001	0.007
C7	-1.741	0.449	0.430	-0.029	-0.013	-0.012
C8	-1.148	1.225	-0.751	0.002	0.036	0.016
C9	-1.236	0.539	-2.111	0.019	0.004	-0.006
C10	-0.351	-0.686	-2.290	-0.037	-0.010	-0.023
O11	1.006	-0.364	-2.047	0.012	0.025	-0.022
H12	2.484	0.835	2.617	-1.870	4.960	3.685
H13	3.506	0.433	1.356	0.012	-0.094	-0.031
H14	3.209	-0.667	2.697	0.016	-0.058	-0.085
H15	0.288	0.690	2.278	-0.020	-0.001	0.006
H16	-0.493	-1.347	0.317	0.005	0.006	0.009
H17	-2.015	1.141	1.230	0.003	-0.004	-0.002
H18	-2.660	-0.057	0.130	0.014	0.003	0.005
H19	-1.683	2.174	-0.818	0.007	-0.018	-0.002
H20	-0.105	1.474	-0.544	-0.004	-0.001	-0.005
H21	-2.272	0.258	-2.321	-0.006	-0.006	-0.002
H22	-0.944	1.265	-2.873	-0.006	-0.005	0.008
H23	-0.679	-1.506	-1.647	0.001	-0.005	-0.001
H24	-0.448	-1.042	-3.318	0.005	0.006	0.011
H25	1.325	-0.876	-1.296	0.014	-0.022	0.030

Bond to hydrogen, length, relaxed length, force on H away from its neighbour:
C1–H12 0.957 1.087 6.456
C1–H13 1.087 1.087 0.000
C1–H14 1.088 1.088 -0.002
N4–H15 1.006 1.006 0.005
C5–H16 1.081 1.081 -0.009
C7–H17 1.093 1.093 -0.005
C7–H18 1.091 1.091 -0.015
C8–H19 1.091 1.091 -0.019
C8–H20 1.092 1.092 -0.005
C9–H21 1.094 1.094 0.008
C9–H22 1.092 1.092 -0.011
C10–H23 1.092 1.092 0.003
C10–H24 1.092 1.092 -0.013
O11–H25 0.963 0.963 0.040

**COc1ccc(/C(CC(F)(F)F)=N/O)cc1**

Energy above the relaxed shape: 11.257 eV

atom	x (Å)	y (Å)	z (Å)	Fx (eV/Å)	Fy (eV/Å)	Fz (eV/Å)
C1	-2.474	3.758	0.184	-9.639	3.125	3.356
O2	-1.214	3.735	-0.042	4.537	2.695	-0.440
C3	-0.679	2.578	-0.026	0.240	-10.322	2.194
C4	0.723	2.195	0.138	-0.669	8.119	-5.318
C5	1.271	1.027	-0.286	5.927	5.013	1.710
C6	0.594	-0.033	0.201	19.378	-1.075	-3.637
C7	1.294	-1.181	-0.052	-0.703	-7.824	3.940
C8	0.815	-2.478	0.561	-5.101	-0.735	-1.801
C9	0.068	-3.518	-0.601	2.191	4.695	4.974
F10	-0.418	-4.475	0.064	-1.037	-3.898	1.620
F11	-0.991	-2.834	-0.972	-0.608	0.553	-2.973
F12	0.955	-3.987	-1.446	-0.768	0.520	-1.254
N13	2.491	-1.212	-0.263	7.180	1.182	-2.522
O14	3.123	-2.491	-0.386	2.522	0.352	0.422
C15	-0.536	0.022	0.217	-23.991	5.717	1.216
C16	-1.404	1.258	0.082	0.626	2.630	1.847
H17	-2.876	3.580	1.370	1.550	-0.564	-2.913
H18	-3.074	3.115	-0.541	0.577	0.846	1.069
H19	-3.022	4.944	0.238	2.151	-3.114	-1.091
H20	1.108	3.240	-0.329	1.062	-2.125	1.573
H21	2.512	1.105	-0.486	-3.879	-0.770	0.410
H22	0.147	-2.278	1.481	-0.153	-0.043	-2.040
H23	1.376	-3.186	1.027	3.303	-1.224	0.679
H24	4.208	-2.383	-0.383	-4.433	0.507	-0.037
H25	-1.186	-0.721	0.371	-1.911	-3.307	0.661
H26	-2.443	1.342	0.600	1.650	-0.956	-1.640

Bond to hydrogen, length, relaxed length, force on H away from its neighbour:
C1–H17 1.265 1.091 -3.145
C1–H18 1.140 1.092 -1.461
C1–H19 1.308 1.085 -3.771
C4–H20 1.208 1.080 -2.109
C5–H21 1.259 1.079 -3.935
C8–H22 1.154 1.087 -1.545
C8–H23 1.016 1.087 2.987
O14–H24 1.090 0.960 -4.361
C15–H25 0.999 1.079 3.804
C16–H26 1.164 1.079 -2.272

**NC(=O)[C@@H]1C=CCC[C@H]1C(N)=O**

Energy above the relaxed shape: 1.376 eV

atom	x (Å)	y (Å)	z (Å)	Fx (eV/Å)	Fy (eV/Å)	Fz (eV/Å)
N1	0.803	-1.805	2.337	-1.957	-1.355	-3.291
C2	0.796	-0.670	1.663	-1.804	4.159	-1.997
O3	1.170	0.423	2.098	0.774	-1.254	0.597
C4	0.061	-0.577	0.223	2.555	-6.726	3.613
C5	1.118	-1.259	-0.677	-2.296	2.359	-1.153
C6	1.253	-0.771	-1.903	0.689	-0.237	-1.409
C7	0.429	0.391	-2.441	0.652	-2.052	-1.607
C8	-0.805	0.633	-1.640	1.581	2.829	0.238
C9	-0.374	0.704	-0.182	-1.383	4.020	-0.049
C10	-1.629	1.143	0.640	2.393	0.137	1.130
N11	-1.272	1.859	1.772	-3.164	-0.025	0.347
O12	-2.750	0.839	0.336	-0.776	0.020	-0.138
H13	1.271	-1.832	3.141	2.109	-0.149	3.800
H14	0.373	-2.657	1.999	0.254	0.512	-0.029
H15	-0.750	-1.352	0.433	0.281	1.090	-0.871
H16	1.658	-2.095	-0.401	0.933	-1.468	0.990
H17	2.019	-1.204	-2.596	-0.725	0.404	0.682
H18	1.146	1.188	-2.503	-0.086	1.022	0.130
H19	0.159	0.167	-3.505	0.240	0.085	0.729
H20	-1.555	-0.082	-1.787	-0.984	-1.059	-0.180
H21	-1.181	1.633	-1.927	-0.235	-0.544	0.128
H22	0.443	1.511	0.001	-1.198	-1.467	-0.513
H23	-0.345	1.841	2.117	0.838	-0.237	0.057
H24	-2.041	1.964	2.481	1.310	-0.065	-1.207

Bond to hydrogen, length, relaxed length, force on H away from its neighbour:
N1–H13 0.931 1.004 4.348
N1–H14 1.012 1.000 -0.529
C4–H15 1.141 1.097 -1.100
C5–H16 1.033 1.083 1.941
C6–H17 1.120 1.082 -1.074
C7–H18 1.074 1.094 0.694
C7–H19 1.120 1.092 -0.767
C8–H20 1.047 1.090 1.454
C8–H21 1.106 1.091 -0.445
C9–H22 1.163 1.092 -1.940
N11–H23 0.989 1.007 0.809
N11–H24 1.051 1.005 -1.779

**CC=[N+]=[N-]**

Energy above the relaxed shape: 2.094 eV

atom	x (Å)	y (Å)	z (Å)	Fx (eV/Å)	Fy (eV/Å)	Fz (eV/Å)
C1	0.233	-0.149	-0.866	3.597	-1.694	2.726
C2	-0.065	0.770	0.262	-1.151	-8.220	2.489
N3	-0.440	-0.036	1.353	-4.141	0.473	4.727
N4	-1.056	-0.532	2.386	4.738	3.229	-7.213
H5	0.112	-1.219	-0.496	0.673	1.280	-0.175
H6	-0.298	-0.219	-1.701	-2.972	0.898	-3.368
H7	1.273	-0.002	-1.220	-0.297	-0.326	0.267
H8	-0.166	1.747	0.272	-0.448	4.360	0.548

Bond to hydrogen, length, relaxed length, force on H away from its neighbour:
C1–H5 1.139 1.088 -1.331
C1–H6 0.992 1.090 4.362
C1–H7 1.108 1.090 -0.407
C2–H8 0.982 1.076 4.388